Isomers of C9H10, calculated (gas phase, 298.15 K, from a machine-learned potential, ±0.8 kJ/mol)

isomer              ΔH relative to the lowest isomer listed (kJ/mol)
C#C/C=C\C(=C)C1CC1  9
C#C/C=C/C(=C)C1CC1  0